Calculated electron affinities of radicals (isolated molecules, 298.15 K, ±0.02 eV)

radical: anion; electron affinity (eV)
[CH2]C(=O)CCCCS: [CH2-]C(=O)CCCCS; 2.294
CC(=O)CCCC[S]: CC(=O)CCCC[S-]; 2.310
FC1([S])COCO1: FC1([S-])COCO1; 2.939